Isomers (calculated, gas phase, 298.15 K)

C11H16O (±0.9 kJ/mol)

isomer: relative enthalpy (kJ/mol)
C=CC/C=C/[C@@H](CC=C)OC=C: 0.0
C=CC/C=C\[C@@H](CC=C)OC=C: 6.0

C8H12F3NS (±2 kJ/mol)

N[C@@H]1[C@@H]2CSC[C@@H]2C[C@@H]1C(F)(F)F: 0.0
FC(F)(F)[C@@H]1C[C@@H]2CCCN[C@@H]2S1: 1.0

C7H16OSi (±0.8 kJ/mol)

C[C@@H]1OC[C@H]1[Si](C)(C)C: 0.0
C[C@@H]1OC[C@@H]1[Si](C)(C)C: 5.9

C12H16N4O2S (±3 kJ/mol)

NS(=O)(=O)[C@@H]1CCCN1Cc1nc2ccccc2[nH]1: 0.0
CC(C)(C)N(c1ccccc1)S(=O)(=O)c1nc[nH]n1: 118.9
O/N=C/c1nc(/N=N/C2CCCCC2)cc(S)c1O: 241.0
CCc1ccc(SCOC)c(NCc2nnno2)c1: 276.3
CCOc1nnnc(S)c1C(=O)N(C)[C@@H]1C[C@H]2C[C@H]21: 367.1

C10H9F2N5O3 (±1.3 kJ/mol)

O/N=C(/[C@@H](O)c1ccncn1)n1cnc(OC(F)F)c1: 0.0
O/N=C(\[C@@H](O)c1ccncn1)n1cnc(OC(F)F)c1: 2.0

C9H11N3O2S (±3 kJ/mol)

NCC(=O)Nc1ccc(C(N)=O)cc1S: 0.0
NCc1ccc2cc[nH]c2c1S(N)(=O)=O: 84.9
O=CC1(C(=O)c2nnns2)CCCCC1: 272.6

C7H12N2O2 (±0.9 kJ/mol)

CC(=O)C/C=N/CNC(C)=O: 0.0
CC(=O)C/C=N\CNC(C)=O: 6.3

C11H14O3 (±1 kJ/mol)

COc1ccc(/C=C/OCCO)cc1: 0.0
COc1ccc(/C=C\OCCO)cc1: 0.4